**Computed vibrations (isolated molecules, harmonic)**

**C#CCC(=O)/C(C#N)=C/C=C, C9H7NO**

Vibrational wavenumbers, cm⁻¹: 33, 56, 115, 121, 124, 148, 198, 273, 302, 326, 354, 412, 450, 522, 550, 593, 652, 669, 686, 723, 790, 933, 957, 969, 975, 977, 1029, 1038, 1175, 1226, 1278, 1312, 1325, 1346, 1459, 1466, 1616, 1666, 1764, 2181, 2269, 3051, 3127, 3154, 3173, 3182, 3252, 3463
Zero-point energy: 82.1 kcal/mol
Entropy at 298.15 K (vibrations below 60 cm^-1 counted as 60): 441.8 J/(mol K)
Rotational constants (GHz): 1.707, 0.719, 0.593

**C#CCC(=O)/C(C=O)=C/C=C, C9H8O2**

Vibrational wavenumbers, cm⁻¹: 30, 58, 64, 102, 132, 162, 192, 241, 321, 328, 364, 381, 409, 469, 536, 587, 655, 656, 661, 722, 895, 919, 954, 967, 969, 987, 1020, 1030, 1049, 1174, 1228, 1301, 1308, 1313, 1376, 1435, 1457, 1471, 1619, 1664, 1730, 1747, 2179, 3024, 3050, 3120, 3145, 3160, 3231, 3251, 3462
Zero-point energy: 89.1 kcal/mol
Entropy at 298.15 K (vibrations below 60 cm^-1 counted as 60): 450.0 J/(mol K)
Rotational constants (GHz): 1.251, 0.904, 0.585

**C#CCC(=O)/C(C=O)=C\C=C, C9H8O2**

Vibrational wavenumbers, cm⁻¹: 32, 57, 96, 121, 133, 165, 215, 260, 279, 323, 347, 395, 434, 460, 517, 643, 657, 663, 694, 730, 756, 931, 944, 960, 979, 983, 1014, 1032, 1130, 1163, 1231, 1264, 1310, 1322, 1384, 1418, 1450, 1466, 1625, 1676, 1743, 1754, 2179, 2932, 3064, 3126, 3127, 3149, 3214, 3249, 3464
Zero-point energy: 89.0 kcal/mol
Entropy at 298.15 K (vibrations below 60 cm^-1 counted as 60): 443.9 J/(mol K)
Rotational constants (GHz): 1.464, 0.760, 0.701

**C#CCC(=O)/C(O)=C\C=C, C8H8O2**

Vibrational wavenumbers, cm⁻¹: 55, 66, 112, 140, 186, 220, 269, 337, 353, 386, 418, 479, 523, 607, 641, 658, 666, 668, 726, 789, 905, 929, 950, 971, 984, 1011, 1133, 1198, 1226, 1270, 1307, 1327, 1348, 1428, 1476, 1484, 1637, 1677, 1711, 2182, 3065, 3121, 3150, 3154, 3224, 3251, 3462, 3671
Zero-point energy: 86.6 kcal/mol
Entropy at 298.15 K (vibrations below 60 cm^-1 counted as 60): 418.9 J/(mol K)
Rotational constants (GHz): 1.409, 1.220, 0.731